Computed isomers (gas phase, 298.15 K, from a machine-learned potential, ±0.2 kcal/mol)

C6H12ClN

{"isomer": "CC(C)C/C=N/CCl", "enthalpy_above_the_lowest_of_these_kcal_per_mol": 0.0}
{"isomer": "CC(C)C/C=N\\CCl", "enthalpy_above_the_lowest_of_these_kcal_per_mol": 2.7}

C12H11NO2

{"isomer": "C#CCC(=O)O/N=C/Cc1ccccc1", "enthalpy_above_the_lowest_of_these_kcal_per_mol": 0.0}
{"isomer": "C#CCC(=O)O/N=C\\Cc1ccccc1", "enthalpy_above_the_lowest_of_these_kcal_per_mol": 0.7}

C9H11ClN2O3S2

{"isomer": "CS/C(=N\\O)c1c(S(N)(=O)=O)ccc(Cl)c1C", "enthalpy_above_the_lowest_of_these_kcal_per_mol": 0.0}
{"isomer": "CS/C(=N/O)c1c(S(N)(=O)=O)ccc(Cl)c1C", "enthalpy_above_the_lowest_of_these_kcal_per_mol": 0.8}

C5H9BFNO2

{"isomer": "C=C[C@H](F)N/C=C\\B(O)O", "enthalpy_above_the_lowest_of_these_kcal_per_mol": 0.0}
{"isomer": "C=C[C@H](F)N/C=C/B(O)O", "enthalpy_above_the_lowest_of_these_kcal_per_mol": 1.7}

C6H13O4P

{"isomer": "CC(C)(C)/C=C/OP(=O)(O)O", "enthalpy_above_the_lowest_of_these_kcal_per_mol": 0.0}
{"isomer": "CC(C)(C)/C=C\\OP(=O)(O)O", "enthalpy_above_the_lowest_of_these_kcal_per_mol": 1.0}

C10H7FN2

{"isomer": "N#C/C=C\\C=N\\c1ccc(F)cc1", "enthalpy_above_the_lowest_of_these_kcal_per_mol": 0.0}
{"isomer": "N#C/C=C/C=N/c1ccc(F)cc1", "enthalpy_above_the_lowest_of_these_kcal_per_mol": 0.4}
{"isomer": "N#C/C=C/C=N\\c1ccc(F)cc1", "enthalpy_above_the_lowest_of_these_kcal_per_mol": 3.6}
{"isomer": "N#C/C=C\\C=N/c1ccc(F)cc1", "enthalpy_above_the_lowest_of_these_kcal_per_mol": 4.2}

C15H15F5O4

{"isomer": "CO[C@]1(C(=O)Oc2ccc(C(F)(F)F)c(O)c2)CC[C@H](C(F)F)C1", "enthalpy_above_the_lowest_of_these_kcal_per_mol": 0.0}
{"isomer": "CO[C@]1(C(=O)Oc2ccc(C(F)(F)F)c(O)c2)CC[C@@H](C(F)F)C1", "enthalpy_above_the_lowest_of_these_kcal_per_mol": 0.5}

C5H9FOS

{"isomer": "OC[C@H]1CS[C@H](F)C1", "enthalpy_above_the_lowest_of_these_kcal_per_mol": 0.0}
{"isomer": "OC[C@H]1CS[C@@H](F)C1", "enthalpy_above_the_lowest_of_these_kcal_per_mol": 0.0}